## Heats of reaction (calculated, gas phase, 298.15 K, ±0.02 eV)

reaction: type | reaction enthalpy (eV)
OB(O)C1CCO1 + chlorine (ClCl) ⇌ OB(O)C1(Cl)CCO1 + hydrogen chloride (Cl): chlorination of a saturated carbon | -1.466
OCC1CCO1 + chlorine (ClCl) ⇌ OCC1CC(Cl)O1 + hydrogen chloride (Cl): chlorination of a saturated carbon | -1.489
SC1CCO1 + chlorine (ClCl) ⇌ SC1OCC1Cl + hydrogen chloride (Cl): chlorination of a saturated carbon | -1.267
[SiH3]C1CCO1 + chlorine (ClCl) ⇌ [SiH3]C1OCC1Cl + hydrogen chloride (Cl): chlorination of a saturated carbon | -1.302
c1coc(C2CCO2)c1 + nitric acid (O[N+](=O)[O-]) ⇌ O=[N+]([O-])c1ccc(C2CCO2)o1 + water (O): nitration of the aromatic ring with nitric acid | -1.110
C#CC1CC1C=C + water (O) ⇌ C#CC1CC1CCO: addition of water to the C=C bond | -0.378
C#CC=CC1CC1OC + hydrogen ([H][H]) ⇌ C#CCCC1CC1OC: hydrogenation of the C=C bond | -1.089
C#CCC1CC1C=CC + methane (C) ⇌ C#CCC1CC1C=C + ethane (CC): exchange of groups with methane | 0.217
C#CCC1CC1C=CO + hydrogen ([H][H]) ⇌ C#CCC1CC1CCO: hydrogenation of the C=C bond | -1.053
C(=CC1CC1)C1CCC1 + bromine (BrBr) ⇌ BrC(C1CCC1)C(Br)C1CC1: addition of bromine to the C=C bond | -1.341
C(=CC1CO1)C1CC1 + hydrogen ([H][H]) ⇌ CCCC=CC1CO1: opening of the three-membered ring with hydrogen | -1.538
C=CC1CC1C(C)=O + chlorine (ClCl) ⇌ C=CC1C(Cl)C1C(C)=O + hydrogen chloride (Cl): chlorination of a saturated carbon | -1.210